## Calculated molecules in contact (isolated molecules, best geometry found, against the relaxed molecules far apart, machine-learned potential, ±0.1 kcal/mol)

pair: interaction energy (kcal/mol)
CCCCCl with Cc1ccccc1 (toluene): -4.3
C=CCCC[SiH3] with c1ccncc1 (pyridine): -3.5
C=C(C)CO[SiH3] with Oc1ccccc1 (phenol): -6.9
CF (fluoromethane) with C1CCCC1 (cyclopentane): -1.6
O=C(NO)NO with Cc1ccccc1 (toluene): -7.3
O=C[O-] (formate) with OCCO (ethylene glycol): -24.5
C[C@@H](Br)[N+](=O)[O-] with Br (hydrogen bromide): -4.0
CN(CO)N=O with COC (dimethyl ether): -7.2